Calculated bonds broken and formed (isolated molecules, 298.15 K, bond dissociation enthalpies in kcal/mol, ±0.6 kcal/mol)

CC(=O)Oc1ncccc1C(=O)O + Cl → O=C(O)c1cccnc1Cl + CC(=O)O
Broken: C-O in CC(=O)Oc1ncccc1C(=O)O 97.9, Cl-H in Cl 103.0
Formed: C-Cl in O=C(O)c1cccnc1Cl 88.2, O-H in CC(=O)O 109.3
ΔH = 200.9 - 197.5 = 3.4 kcal/mol

O=CC1CCC(Br)C(Cl)C1 + C → CC1CCC(Br)C(Cl)C1 + C=O
Broken: C-C in O=CC1CCC(Br)C(Cl)C1 82.8, C-H in C 104.7
Formed: C-C in CC1CCC(Br)C(Cl)C1 89.9, C-H in C=O 88.1
ΔH = 187.5 - 178.0 = 9.5 kcal/mol

N#Cc1cccc(Cc2ccccc2)c1O + CCl → C + N#Cc1c(Cl)ccc(Cc2ccccc2)c1O
Broken: H-C in N#Cc1cccc(Cc2ccccc2)c1O 114.6, C-Cl in CCl 83.6
Formed: H-C in C 104.7, C-Cl in N#Cc1c(Cl)ccc(Cc2ccccc2)c1O 96.3
ΔH = 198.2 - 201.0 = -2.8 kcal/mol